# Calculated reaction enthalpies from bond strengths (gas phase, 298.15 K, bond dissociation enthalpies in kcal/mol, ±0.5 kcal/mol)

CP(C)CC(=N)Cl + S → CP(C)CC(=N)S + Cl
Broken: C-Cl in CP(C)CC(=N)Cl 86.2, S-H in S 90.9
Formed: C-S in CP(C)CC(=N)S 76.3, Cl-H in Cl 103.0
ΔH = 177.1 - 179.3 = -2.2 kcal/mol